**Reaction enthalpies from bond strengths (computed, isolated molecules, 298.15 K, bond dissociation enthalpies in kJ/mol, from a machine-learned potential, ±1.7 kJ/mol)**

O=C=CCl + methane (C) -> CC=C=O + hydrogen chloride (Cl); broken C-Cl in O=C=CCl 328, C-H in methane (C) 438; formed C-C in CC=C=O 386, Cl-H in hydrogen chloride (Cl) 431; ΔH 766 - 817 = -51 kJ/mol

O=C=CO + ammonia (N) -> hydroxylamine (NO) + ketene (C=C=O); broken O-C in O=C=CO 364, N-H in ammonia (N) 449; formed O-N in hydroxylamine (NO) 266, C-H in ketene (C=C=O) 443; ΔH 813 - 709 = 104 kJ/mol